Molecules in contact, computed (gas phase, best geometry found, against the relaxed molecules far apart, ±0.004 eV)

pair                                  energy gained on contact (eV)  closest contact
N (ammonia) with CC=O (acetaldehyde)  0.174                          H···O 2.23 Å
Fc1cccs1 with CC(N)=O (acetamide)     0.195                          C···H 2.50 Å